## Computed bonds broken and formed (isolated molecules, 298.15 K, bond dissociation enthalpies in kJ/mol, from a machine-learned potential, ±2 kJ/mol)

COC(CNC(C)=O)OC + hydrogen, [H][H] → methanol, CO + COCCNC(C)=O; broken O-C in COC(CNC(C)=O)OC 374, H-H in hydrogen, [H][H] 435; formed O-H in methanol, CO 438, C-H in COCCNC(C)=O 402; ΔH 809 - 840 = -31 kJ/mol